Calculated reaction enthalpies from bond strengths (gas phase, 298.15 K, bond dissociation enthalpies in kJ/mol, ±2 kJ/mol)

C#Cc1cc(OC)[nH]n1 + ClCl (chlorine) -> Cl (hydrogen chloride) + C#Cc1cc(OCCl)[nH]n1
Broken: H-C in C#Cc1cc(OC)[nH]n1 415.3, Cl-Cl in ClCl (chlorine) 242.0
Formed: H-Cl in Cl (hydrogen chloride) 431.1, C-Cl in C#Cc1cc(OCCl)[nH]n1 346.0
ΔH = 657.3 - 777.1 = -119.8 kJ/mol